Isomers of C9H10N2O2 (computed, gas phase, 298.15 K, machine-learned potential, ±2 kJ/mol)

isomer	relative enthalpy (kJ/mol)
C/N=C(/Cc1ccccc1)[N+](=O)[O-]	300.8
C/N=C(\C)c1ccc([N+](=O)[O-])cc1	282.8
O=[N+]([O-])C/C=N/Cc1ccccc1	309.2
C/N=C/Cc1ccc([N+](=O)[O-])cc1	294.5
O=[N+]([O-])C/N=C/Cc1ccccc1	301.7
C/N=C(\Cc1ccncc1)C(=O)O	0.0